## Bonds broken and formed, calculated (gas phase, 298.15 K, bond dissociation enthalpies in kJ/mol, machine-learned potential, ±2 kJ/mol)

O=[N+]([O-])c1ccc(C(Br)CCS)cc1 + S (hydrogen sulfide) → SCCC(S)Br + O=[N+]([O-])c1ccccc1 (nitrobenzene); broken C-C in O=[N+]([O-])c1ccc(C(Br)CCS)cc1 426.7, S-H in S (hydrogen sulfide) 380.5; formed C-S in SCCC(S)Br 299.7, C-H in O=[N+]([O-])c1ccccc1 (nitrobenzene) 474.3; ΔH 807.2 - 774.0 = 33.2 kJ/mol

N#CCC1NC(=O)C1[SiH3] + Cl (hydrogen chloride) → O=C1NC(Cl)C1[SiH3] + CC#N (acetonitrile); broken C-C in N#CCC1NC(=O)C1[SiH3] 340.0, Cl-H in Cl (hydrogen chloride) 431.1; formed C-Cl in O=C1NC(Cl)C1[SiH3] 348.0, C-H in CC#N (acetonitrile) 403.1; ΔH 771.1 - 751.1 = 20.0 kJ/mol